Conformers of CN[C@@H]1[C@@H](OC)OC[C@H]1C, calculated (isolated molecules, atoms numbered as in the SMILES, hydrogens last, ±0.004 eV)

| conformer | shape | ΔE (eV) |
| --- | --- | --- |
| 1 | C1-N2-C3-C4 -76°; C3-C4-O5-C6 -177° | 0.000 |
| 2 | C1-N2-C3-C4 -176°; C3-C4-O5-C6 -179° | 0.024 |
| 3 | C1-N2-C3-C4 75°; C3-C4-O5-C6 -175° | 0.085 |
| 4 | C1-N2-C3-C4 -66°; C3-C4-O5-C6 71° | 0.136 |